Calculated heats of reaction (gas phase, 298.15 K, machine-learned potential, ±2 kJ/mol)

reaction: type | reaction enthalpy (kJ/mol)
CSCCCC=[N+]=[N-] + ClCl -> CSCC(Cl)CC=[N+]=[N-] + Cl: chlorination of a saturated carbon | -130.2
CSCCCC=[N+]=[N-] + C -> CCCC=[N+]=[N-] + CSC: exchange of groups with methane | 15.3